Heats of reaction (calculated, isolated molecules, 298.15 K, ±3 kJ/mol)

reaction	reaction enthalpy (kJ/mol)	Gibbs energy of reaction (kJ/mol)
CCc1ccncc1F + methane, C ⇌ ethane, CC + Cc1ccncc1F	10	6
CCc1ccncc1N + methane, C ⇌ ethane, CC + Cc1ccncc1N	8	5
CCc1ccncc1O + chlorine, ClCl ⇌ CC(Cl)c1ccncc1O + hydrogen chloride, Cl	-124	-119